Enthalpies of isomers of C9H16O, computed (isolated molecules, 298.15 K, ±0.2 kcal/mol)

isomer	relative enthalpy (kcal/mol)
CC(C)C/C(O)=C/C1CC1	0.0
CC(C)C/C(O)=C\C1CC1	2.6